Tautomers (computed, isolated molecules, 298.15 K, ±3 kJ/mol):

tautomer A                  tautomer B                  ΔH (A to B) (kJ/mol)  ΔG (A to B) (kJ/mol)
Cc1ccc(CC(=O)C=C(O)C#N)cc1  Cc1ccc(CC(=O)CC(=O)C#N)cc1  20.1                  15.9
Cc1ccc(CC(=O)C=C(O)C#N)cc1  Cc1ccc(C=C(O)C=C(O)C#N)cc1  41.9                  41.4
Cc1ccc(CC(=O)C=C(O)C#N)cc1  Cc1ccc(CC(O)=CC(=O)C#N)cc1  -1.4                  -1.7
Cc1ccc(CC(=O)C=C(O)C#N)cc1  Cc1ccc(C=C(O)CC(=O)C#N)cc1  46.9                  43.5